**Bond strengths (computed, gas phase, 298.15 K, some bonds left out, ±2 kJ/mol)**

**CCc1ccc(C=O)o1**

{"bond": "C-H", "radicals_formed": "CCc1c[c]c(C=O)o1 + [H] (hydrogen atom)", "bond_dissociation_enthalpy_kj_per_mol": 503}
{"bond": "C-H", "radicals_formed": "CCc1[c]cc(C=O)o1 + [H] (hydrogen atom)", "bond_dissociation_enthalpy_kj_per_mol": 502}
{"bond": "C-C", "radicals_formed": "[CH2]C (ethyl radical) + O=Cc1cc[c]o1", "bond_dissociation_enthalpy_kj_per_mol": 470}
{"bond": "C-C", "radicals_formed": "CCc1cc[c]o1 + [CH]=O (formyl radical)", "bond_dissociation_enthalpy_kj_per_mol": 448}
{"bond": "C-H", "radicals_formed": "[CH2]Cc1ccc(C=O)o1 + [H] (hydrogen atom)", "bond_dissociation_enthalpy_kj_per_mol": 428}
{"bond": "C-H", "radicals_formed": "CCc1ccc([C]=O)o1 + [H] (hydrogen atom)", "bond_dissociation_enthalpy_kj_per_mol": 381}
{"bond": "C-H", "radicals_formed": "C[CH]c1ccc(C=O)o1 + [H] (hydrogen atom)", "bond_dissociation_enthalpy_kj_per_mol": 348}
{"bond": "C-C", "radicals_formed": "[CH3] (methyl radical) + [CH2]c1ccc(C=O)o1", "bond_dissociation_enthalpy_kj_per_mol": 309}

**NC(=O)C1CCCCO1**

{"bond": "N-H", "radicals_formed": "[NH]C(=O)C1CCCCO1 + [H] (hydrogen atom)", "bond_dissociation_enthalpy_kj_per_mol": 485}
{"bond": "C-N", "radicals_formed": "[NH2] (amino radical) + O=[C]C1CCCCO1", "bond_dissociation_enthalpy_kj_per_mol": 428}
{"bond": "C-H", "radicals_formed": "NC(=O)C1[CH]CCCO1 + [H] (hydrogen atom)", "bond_dissociation_enthalpy_kj_per_mol": 421}
{"bond": "C-H", "radicals_formed": "NC(=O)C1CC[CH]CO1 + [H] (hydrogen atom)", "bond_dissociation_enthalpy_kj_per_mol": 420}
{"bond": "C-H", "radicals_formed": "NC(=O)C1C[CH]CCO1 + [H] (hydrogen atom)", "bond_dissociation_enthalpy_kj_per_mol": 415}
{"bond": "C-H", "radicals_formed": "NC(=O)C1CCC[CH]O1 + [H] (hydrogen atom)", "bond_dissociation_enthalpy_kj_per_mol": 405}
{"bond": "C-C", "radicals_formed": "N[C]=O + [CH]1CCCCO1", "bond_dissociation_enthalpy_kj_per_mol": 362}

**CCCC=CS(C)(=O)=O**

{"bond": "C-H", "radicals_formed": "CCCC=[C]S(C)(=O)=O + [H] (hydrogen atom)", "bond_dissociation_enthalpy_kj_per_mol": 467}
{"bond": "C-H", "radicals_formed": "CCC[C]=CS(C)(=O)=O + [H] (hydrogen atom)", "bond_dissociation_enthalpy_kj_per_mol": 447}
{"bond": "C-H", "radicals_formed": "[CH2]S(=O)(=O)C=CCCC + [H] (hydrogen atom)", "bond_dissociation_enthalpy_kj_per_mol": 436}
{"bond": "C-C", "radicals_formed": "[CH2]CC + [CH]=CS(C)(=O)=O", "bond_dissociation_enthalpy_kj_per_mol": 428}
{"bond": "C-H", "radicals_formed": "[CH2]CCC=CS(C)(=O)=O + [H] (hydrogen atom)", "bond_dissociation_enthalpy_kj_per_mol": 425}
{"bond": "C-H", "radicals_formed": "C[CH]CC=CS(C)(=O)=O + [H] (hydrogen atom)", "bond_dissociation_enthalpy_kj_per_mol": 414}
{"bond": "C-C", "radicals_formed": "[CH3] (methyl radical) + [CH2]CC=CS(C)(=O)=O", "bond_dissociation_enthalpy_kj_per_mol": 378}
{"bond": "C-H", "radicals_formed": "CC[CH]C=CS(C)(=O)=O + [H] (hydrogen atom)", "bond_dissociation_enthalpy_kj_per_mol": 358}
{"bond": "C-S", "radicals_formed": "[CH]=CCCC + C[S](=O)=O", "bond_dissociation_enthalpy_kj_per_mol": 344}
{"bond": "C-C", "radicals_formed": "[CH2]C (ethyl radical) + [CH2]C=CS(C)(=O)=O", "bond_dissociation_enthalpy_kj_per_mol": 314}
{"bond": "C-S", "radicals_formed": "CCCC=C[S](=O)=O + [CH3] (methyl radical)", "bond_dissociation_enthalpy_kj_per_mol": 308}